# Enthalpies of isomers (computed, gas phase, 298.15 K, from a machine-learned potential, ±1.3 kJ/mol)

## C5H10O3

isomer,relative enthalpy (kJ/mol)
C[C@H](O)CCC(=O)O,0
CCC(=O)OCCO,51
CCCOC(=O)CO,53
COC(=O)CCCO,59
O=C(CCO)CCO,100
COC[C@H](O)C(C)=O,130
COC[C@H]1COCO1,198
OCCC1COOC1,368

## C2H9NOSi

isomer,relative enthalpy (kJ/mol)
NCCO[SiH3],0
N[C@H](O)C[SiH3],58